**Deprotonation enthalpies, calculated (gas phase, 298.15 K, ±1.6 kJ/mol)**

BCB(O)O:

ion formed	atom	deprotonation enthalpy (kJ/mol)
BCB([O-])O	O	1472

BCC#N:

ion formed	atom	deprotonation enthalpy (kJ/mol)
B[CH-]C#N	C	1385